Electron affinities of radicals, calculated (isolated molecules, 298.15 K, machine-learned potential, ±0.5 kcal/mol)

radical,anion,electron affinity (kcal/mol)
CCc1cccnc1C[NH],CCc1cccnc1C[NH-],25.3
CC(C)c1ncccc1[NH],CC(C)c1ncccc1[NH-],44.0
CCc1cccnc1[NH],CCc1cccnc1[NH-],46.2
CCc1cccnc1C[O],CCc1cccnc1C[O-],51.1